Calculated positions (Å), a relaxed molecule. Atoms in no particular order

31
C10H18O2Si
H -1.340 -2.825 3.103
H -2.151 1.596 0.685
O 0.735 3.988 -3.765
H -1.409 -3.740 1.598
H 0.260 -0.830 -1.143
C 0.710 3.124 -2.727
C -0.558 -0.705 0.783
Si 0.435 -2.083 1.539
H 2.129 -2.179 3.350
H -1.401 3.096 -2.670
H -2.889 2.156 -0.880
H -0.664 4.252 -1.593
H 2.017 -3.753 0.644
O 1.626 2.387 -2.476
C 1.570 -1.384 2.850
H 0.103 2.297 -0.095
H -0.184 -4.124 2.810
C -1.138 0.823 -1.139
H -1.273 -0.172 1.410
C -0.732 -3.308 2.336
C -0.582 3.227 -1.961
C 1.443 -2.931 0.216
C -2.018 1.768 -0.372
H 2.289 -0.691 2.412
H 0.803 -3.342 -0.566
H 1.591 3.868 -4.195
C -0.440 -0.312 -0.493
H 1.007 -0.843 3.612
H -1.417 0.653 -2.173
H 2.149 -2.243 -0.254
C -0.673 2.230 -0.845

Bonds of each atom but hydrogen, with their lengths:
O3: C6 1.351, H26 0.965
C6: O3 1.351, O14 1.202, C21 1.506
C7: Si8 1.859, H19 1.090, C27 1.340
Si8: C7 1.859, C15 1.870, C20 1.870, C22 1.867
O14: C6 1.202
C15: Si8 1.870, H9 1.093, H24 1.090, H28 1.091
C18: C23 1.502, C27 1.481, H29 1.084, C31 1.511
C20: H1 1.091, H4 1.091, Si8 1.870, H17 1.091
C21: C6 1.506, H10 1.091, H12 1.092, C31 1.499
C22: Si8 1.867, H13 1.090, H25 1.091, H30 1.092
C23: H2 1.079, H11 1.080, C18 1.502, C31 1.499
C27: H5 1.087, C7 1.340, C18 1.481
C31: H16 1.081, C18 1.511, C21 1.499, C23 1.499

Double bonds: C6=O14, C7=C27

C7=C27 E: Si8 and C18 on opposite sides

SMILES: C[Si](C)(C)/C=C/[C@H]1C[C@@H]1CC(=O)O

Atoms in the order of the SMILES: C15, Si8, C22, C20, C7, C27, C18, C23, C31, C21, C6, O14, O3